## Effects of one substituent (calculated, isolated molecules, 298.15 K, machine-learned potential, ±0.5 kcal/mol)

### Deprotonation enthalpy

substituent: molecule, product, deprotonation enthalpy (kcal/mol)
methoxymethyl: COCCC(O)CO, COCCC(O)C[O-], 364.4
4-cyanophenyl: N#Cc1ccc(CC(O)CO)cc1, N#Cc1ccc(CC(O)C[O-])cc1, 354.5
cyclobutyl: OCC(O)CC1CCC1, [O-]CC(O)CC1CCC1, 362.8
hydroxymethyl: OCCC(O)CO, [O-]CC(O)CCO, 349.6
4-(trifluoromethyl)phenyl: OCC(O)Cc1ccc(C(F)(F)F)cc1, [O-]CC(O)Cc1ccc(C(F)(F)F)cc1, 355.7
nitro: O=[N+]([O-])CC(O)CO, O=[N+]([O-])CC(O)C[O-], 352.0
isopropyl: CC(C)CC(O)CO, CC(C)CC(O)C[O-], 362.9
4-chlorophenyl: OCC(O)Cc1ccc(Cl)cc1, [O-]CC(O)Cc1ccc(Cl)cc1, 357.8

### Hydrogenation of the C=N bond with [H][H]

substituent: molecule, product, reaction enthalpy (kcal/mol)
mercapto: N=C(S)CC1CO1, NC(S)CC1CO1, -18.7
fluoromethyl: N=C(CF)CC1CO1, NC(CF)CC1CO1, -22.2
amino: N=C(N)CC1CO1, NC(N)CC1CO1, -11.5
ethyl: CCC(=N)CC1CO1, CCC(N)CC1CO1, -20.1
acetyl: CC(=O)C(=N)CC1CO1, CC(=O)C(N)CC1CO1, -21.8
hydroxy: N=C(O)CC1CO1, NC(O)CC1CO1, -14.2
H: N=CCC1CO1, NCCC1CO1, -22.9

### Proton affinity

substituent: molecule, product, proton affinity (kcal/mol)
formyl: [N-]=[N+]=NC(=O)CC(=O)NCC=O, [N-]=[N+]=NC(=O)CC(=[OH+])NCC=O, 216.0
H: CNC(=O)CC(=O)N=[N+]=[N-], CNC(=[OH+])CC(=O)N=[N+]=[N-], 216.5
bromo: [N-]=[N+]=NC(=O)CC(=O)NCBr, [N-]=[N+]=NC(=O)CC(=[OH+])NCBr, 209.4
phenyl: [N-]=[N+]=NC(=O)CC(=O)NCc1ccccc1, [N-]=[N+]=NC(=O)CC(=[OH+])NCc1ccccc1, 219.0
isopropyl: CC(C)CNC(=O)CC(=O)N=[N+]=[N-], CC(C)CNC(=[OH+])CC(=O)N=[N+]=[N-], 218.7
aminomethyl: [N-]=[N+]=NC(=O)CC(=O)NCCN, [N-]=[N+]=NC(=O)CC(=[OH+])NCCN, 224.5
vinyl: C=CCNC(=O)CC(=O)N=[N+]=[N-], C=CCNC(=[OH+])CC(=O)N=[N+]=[N-], 217.6